## Reaction thermochemistry (calculated, gas phase, 298.15 K, from a machine-learned potential, ±0.5 kcal/mol)

{"reaction": "CP(C)C(Cl)CCl + Cl ⇌ CP(C)CCCl + ClCl", "heat_of_reaction_kcal_per_mol": 28.4, "delta_g_kcal_per_mol": 27.4}
{"reaction": "Cc1nc(C(C)C)cs1 ⇌ Cc1nc(C2CC2)cs1 + [H][H]", "heat_of_reaction_kcal_per_mol": 38.3, "delta_g_kcal_per_mol": 30.3}
{"reaction": "N=C=NCS(=O)CCl + Cl ⇌ CS(=O)CN=C=N + ClCl", "heat_of_reaction_kcal_per_mol": 25.2, "delta_g_kcal_per_mol": 24.7}
{"reaction": "CC(=O)CC(Cl)[N+](=O)[O-] ⇌ CC(=O)C=C[N+](=O)[O-] + Cl", "heat_of_reaction_kcal_per_mol": 13.5, "delta_g_kcal_per_mol": 2.6}
{"reaction": "CC(C=CCO)CCl ⇌ C=C(C)C=CCO + Cl", "heat_of_reaction_kcal_per_mol": 9.0, "delta_g_kcal_per_mol": -1.3}
{"reaction": "CO + COC(=O)O ⇌ COC(=O)OC + O", "heat_of_reaction_kcal_per_mol": -4.6, "delta_g_kcal_per_mol": -3.1}